**Conformers, computed (gas phase, atoms numbered as in the SMILES, hydrogens last, ±0.4 kJ/mol)**

**CN(C)CC(=O)/C=C\C1CC1**

| conformer | shape | relative energy (kJ/mol) |
| --- | --- | --- |
| 1 | C1-N2-C4-C5 -171°; N2-C4-C5-O6 -139°; C4-C5-C7-C8 -178°; C7-C8-C9-C10 -146° | 0.00 |
| 2 | C1-N2-C4-C5 66°; N2-C4-C5-O6 -97°; C4-C5-C7-C8 -14°; C7-C8-C9-C10 -159° | 10.10 |
| 3 | C1-N2-C4-C5 62°; N2-C4-C5-O6 -85°; C4-C5-C7-C8 179°; C7-C8-C9-C10 -146° | 11.10 |
| 4 | C1-N2-C4-C5 -68°; N2-C4-C5-O6 -79°; C4-C5-C7-C8 -178°; C7-C8-C9-C10 -147° | 15.13 |

**CN(C)CC(=O)/C=C/[C@H]1CO1**

| conformer | shape | relative energy (kJ/mol) |
| --- | --- | --- |
| 1 | C1-N2-C4-C5 -169°; N2-C4-C5-O6 -142°; C4-C5-C7-C8 -175°; C7-C8-C9-C10 151° | 0.00 |
| 2 | C1-N2-C4-C5 -170°; N2-C4-C5-O6 -141°; C4-C5-C7-C8 178°; C7-C8-C9-C10 -67° | 1.78 |
| 3 | C1-N2-C4-C5 69°; N2-C4-C5-O6 -133°; C4-C5-C7-C8 -180°; C7-C8-C9-C10 -66° | 1.81 |
| 4 | C1-N2-C4-C5 177°; N2-C4-C5-O6 125°; C4-C5-C7-C8 2°; C7-C8-C9-C10 -68° | 4.29 |
| 5 | C1-N2-C4-C5 -65°; N2-C4-C5-O6 0°; C4-C5-C7-C8 179°; C7-C8-C9-C10 -68° | 6.31 |

**CN(C)CC(=O)/C=C/[Si](C)(C)C**

| conformer | shape | relative energy (kJ/mol) |
| --- | --- | --- |
| 1 | C1-N2-C4-C5 67°; N2-C4-C5-O6 -142°; C4-C5-C7-C8 179°; C7-C8-Si9-C10 -123° | 0.00 |
| 2 | C1-N2-C4-C5 62°; N2-C4-C5-O6 -122°; C4-C5-C7-C8 0°; C7-C8-Si9-C10 -122° | 1.99 |
| 3 | C1-N2-C4-C5 61°; N2-C4-C5-O6 -125°; C4-C5-C7-C8 1°; C7-C8-Si9-C10 -123° | 2.07 |
| 4 | C1-N2-C4-C5 -170°; N2-C4-C5-O6 -136°; C4-C5-C7-C8 -178°; C7-C8-Si9-C10 -61° | 4.45 |
| 5 | C1-N2-C4-C5 70°; N2-C4-C5-O6 -1°; C4-C5-C7-C8 -180°; C7-C8-Si9-C10 -121° | 5.69 |

**CN(C)CC(=O)/C=C\[Si](C)(C)C**

| conformer | shape | relative energy (kJ/mol) |
| --- | --- | --- |
| 1 | C1-N2-C4-C5 67°; N2-C4-C5-O6 -135°; C4-C5-C7-C8 -172°; C7-C8-Si9-C10 -71° | 0.00 |
| 2 | C1-N2-C4-C5 -67°; N2-C4-C5-O6 139°; C4-C5-C7-C8 178°; C7-C8-Si9-C10 -61° | 0.02 |
| 3 | C1-N2-C4-C5 70°; N2-C4-C5-O6 -2°; C4-C5-C7-C8 -176°; C7-C8-Si9-C10 -67° | 5.17 |

**CN(C)CC(=O)/C=C/c1ccc(C(F)(F)F)cc1**

| conformer | shape | relative energy (kJ/mol) |
| --- | --- | --- |
| 1 | C1-N2-C4-C5 170°; N2-C4-C5-O6 145°; C4-C5-C7-C8 -180°; C7-C8-C9-C10 -172°; C11-C12-C13-F14 -9° | 0.00 |
| 2 | C1-N2-C4-C5 69°; N2-C4-C5-O6 -145°; C4-C5-C7-C8 178°; C7-C8-C9-C10 -9°; C11-C12-C13-F14 -98° | 0.24 |
| 3 | C1-N2-C4-C5 -68°; N2-C4-C5-O6 139°; C4-C5-C7-C8 178°; C7-C8-C9-C10 -178°; C11-C12-C13-F14 -171° | 0.28 |
| 4 | C1-N2-C4-C5 62°; N2-C4-C5-O6 -127°; C4-C5-C7-C8 -2°; C7-C8-C9-C10 168°; C11-C12-C13-F14 13° | 2.82 |
| 5 | C1-N2-C4-C5 -65°; N2-C4-C5-O6 -1°; C4-C5-C7-C8 180°; C7-C8-C9-C10 173°; C11-C12-C13-F14 -36° | 7.46 |